## Computed bonds broken and formed (gas phase, 298.15 K, bond dissociation enthalpies in kJ/mol, ±2 kJ/mol)

CC(=O)c1cc(F)no1 + ClCl (chlorine) -> CC(=O)c1onc(F)c1Cl + Cl (hydrogen chloride); broken C-H in CC(=O)c1cc(F)no1 518.8, Cl-Cl in ClCl (chlorine) 242.0; formed C-Cl in CC(=O)c1onc(F)c1Cl 420.4, H-Cl in Cl (hydrogen chloride) 431.1; ΔH 760.8 - 851.5 = -90.7 kJ/mol